Calculated positions (Å), displacements from the relaxed shape (Å), forces (kJ/mol/Å, ±0.9) and work on the way back, half of force times distance (kJ/mol), a distorted molecule. Atoms in the order of the SMILES, hydrogens last

CC#C/C=C\C=C\F

Positions:
C1 0.509 -2.871 1.531
C2 0.102 -1.610 1.344
C3 -0.303 -0.356 1.158
C4 -0.743 0.985 0.981
C5 -0.580 1.686 -0.158
C6 0.061 1.166 -1.345
C7 0.199 1.910 -2.441
F8 0.793 1.432 -3.542
H9 1.228 -2.925 2.346
H10 -0.333 -3.514 1.778
H11 0.984 -3.259 0.632
H12 -1.234 1.455 1.822
H13 -0.949 2.703 -0.193
H14 0.436 0.151 -1.338
H15 -0.135 2.931 -2.558

Displacements:
C1 0.000 0.000 0.000
C2 0.037 -0.113 0.017
C3 0.000 0.000 0.000
C4 0.000 0.000 0.000
C5 0.000 0.000 0.000
C6 0.000 0.000 0.000
C7 0.000 0.000 0.000
F8 0.000 0.000 0.000
H9 0.000 0.000 0.000
H10 0.000 0.000 0.000
H11 0.000 0.000 0.000
H12 0.000 0.000 0.000
H13 0.000 0.000 0.000
H14 0.000 0.000 0.000
H15 0.000 0.000 0.000

Forces:
C1 142.3 -437.9 61.6
C2 -408.8 1264.1 -186.4
C3 236.8 -735.4 109.7
C4 6.1 -29.6 15.8
C5 3.3 9.0 -17.1
C6 -0.5 0.0 1.3
C7 -0.7 3.2 -0.7
F8 0.2 -0.6 0.1
H9 11.5 -21.8 8.9
H10 2.1 -25.0 4.7
H11 8.7 -23.3 -0.4
H12 -0.8 -0.4 1.1
H13 -0.2 -0.9 1.0
H14 -0.1 -0.3 0.6
H15 0.2 -1.0 -0.3

Work:
C1 0.0
C2 80.6
C3 0.0
C4 0.0
C5 0.0
C6 0.0
C7 0.0
F8 0.0
H9 0.0
H10 0.0
H11 0.0
H12 0.0
H13 0.0
H14 0.0
H15 0.0

Sum of the work: 80.6 kJ/mol. Energy above the relaxed shape: 84.0 kJ/mol